## Heats of reaction, calculated (gas phase, 298.15 K, machine-learned potential, ±0.04 eV)

reaction: type, ΔH (eV)
COC(=O)c1cnc(NC(C)=O)c([N+](=O)[O-])n1 + O -> COC(=O)c1cnc(NC(C)=O)cn1 + O[N+](=O)[O-]: reverse of the nitration of the aromatic ring with nitric acid, 0.958
COC(=O)c1cnc(NC(=O)CCl)cn1 + Cl -> COC(=O)c1cnc(NC(C)=O)cn1 + ClCl: reverse of the chlorination of a saturated carbon, 1.119
CC(=O)O + COC(=O)c1cnc(N)cn1 -> COC(=O)c1cnc(NC(C)=O)cn1 + O: reverse of the hydrolysis of the C(=O)-N bond, 0.010
COC(=O)c1cnc(NC(C)=O)c(Cl)n1 + Cl -> COC(=O)c1cnc(NC(C)=O)cn1 + ClCl: reverse of the chlorination of the aromatic ring, 1.151
COC(=O)c1ncc(NC(C)=O)nc1[N+](=O)[O-] + O -> COC(=O)c1cnc(NC(C)=O)cn1 + O[N+](=O)[O-]: reverse of the nitration of the aromatic ring with nitric acid, 0.922
CC(=O)Nc1cnc(C(=O)O)cn1 + CO -> COC(=O)c1cnc(NC(C)=O)cn1 + O: reverse of the hydrolysis of the C(=O)-O bond, -0.112
CC + COC(=O)c1cnc(NC=O)cn1 -> COC(=O)c1cnc(NC(C)=O)cn1 + C: reverse of the exchange of groups with methane, -0.399